# Conformers (computed, gas phase, atoms numbered as in the SMILES, hydrogens last, ±0.004 eV)

## C#Cc1cnc2c(n1)[C@@H]1CC[C@](C(=O)O)([N+](=O)[O-])[C@@H]1C2

conformer: shape, energy above the lowest (eV)
1: C11-C12-C13-O14 102°; C12-C13-O15-H28 180°; C11-C12-N16-O17 178°, 0.000
2: C11-C12-C13-O14 114°; C12-C13-O15-H28 -179°; C11-C12-N16-O17 159°, 0.050
3: C11-C12-C13-O14 107°; C12-C13-O15-H28 179°; C11-C12-N16-O17 -17°, 0.071
4: C11-C12-C13-O14 4°; C12-C13-O15-H28 179°; C11-C12-N16-O17 -83°, 0.074
5: C11-C12-C13-O14 -74°; C12-C13-O15-H28 -178°; C11-C12-N16-O17 -3°, 0.075

## C#Cc1cnc2c(n1)[C@@H]1CC[C@](C(=O)O)([N+](=O)[O-])[C@H]1C2

1: C11-C12-C13-O14 22°; C12-C13-O15-H28 -179°; C11-C12-N16-O17 -115°, 0.000
2: C11-C12-C13-O14 97°; C12-C13-O15-H28 178°; C11-C12-N16-O17 -7°, 0.031
3: C11-C12-C13-O14 -134°; C12-C13-O15-H28 177°; C11-C12-N16-O17 -138°, 0.076
4: C11-C12-C13-O14 -159°; C12-C13-O15-H28 177°; C11-C12-N16-O17 62°, 0.079
5: C11-C12-C13-O14 98°; C12-C13-O15-H28 -7°; C11-C12-N16-O17 58°; hydrogen bond O15-H···O17 1.81 Å, 0.091

## NC[C@@H](O)C[C@@H]1CCCOC1

1: H12-N1-C2-C3 -80°; N1-C2-C3-O4 -55°; C2-C3-O4-H17 39°; C2-C3-C5-C6 164°; C3-C5-C6-C7 -172°; C5 on C6 equatorial; hydrogen bond O4-H···N1 2.18 Å, 0.000
2: H12-N1-C2-C3 -162°; N1-C2-C3-O4 53°; C2-C3-O4-H17 -38°; C2-C3-C5-C6 -180°; C3-C5-C6-C7 81°; C5 on C6 equatorial; hydrogen bond O4-H···N1 2.15 Å, 0.002
3: H12-N1-C2-C3 63°; N1-C2-C3-O4 59°; C2-C3-O4-H17 -175°; C2-C3-C5-C6 -180°; C3-C5-C6-C7 -64°; C5 on C6 equatorial, 0.041
4: H12-N1-C2-C3 71°; N1-C2-C3-O4 54°; C2-C3-O4-H17 74°; C2-C3-C5-C6 59°; C3-C5-C6-C7 -179°; C5 on C6 equatorial, 0.083
5: H12-N1-C2-C3 -164°; N1-C2-C3-O4 174°; C2-C3-O4-H17 66°; C2-C3-C5-C6 -176°; C3-C5-C6-C7 -60°; C5 on C6 equatorial, 0.092

## COC(=O)[C@@H]1CCCS[C@@H]1C(=O)n1ccc(C(C)(C)C)c1

1: C1-O2-C3-O4 -4°; O2-C3-C5-C6 37°; S9-C10-C11-O12 -45°; C10-C11-N13-C14 176°; C15-C16-C17-C18 -179°; C3 on C5 equatorial; C11 on C10 axial, 0.000
2: C1-O2-C3-O4 5°; O2-C3-C5-C6 -180°; S9-C10-C11-O12 -11°; C10-C11-N13-C14 -11°; C15-C16-C17-C18 59°; C3 on C5 axial; C11 on C10 equatorial, 0.112
3: C1-O2-C3-O4 -1°; O2-C3-C5-C6 -39°; S9-C10-C11-O12 -109°; C10-C11-N13-C14 1°; C15-C16-C17-C18 -59°, 0.157
4: C1-O2-C3-O4 2°; O2-C3-C5-C6 153°; S9-C10-C11-O12 -111°; C10-C11-N13-C14 1°; C15-C16-C17-C18 61°, 0.175
5: C1-O2-C3-O4 -6°; O2-C3-C5-C6 94°; S9-C10-C11-O12 -115°; C10-C11-N13-C14 179°; C15-C16-C17-C18 179°; C3 on C5 axial; C11 on C10 equatorial, 0.199

## COC(=O)[C@@H]1CCCS[C@H]1C(=O)n1ccc(C(C)(C)C)c1

1: C1-O2-C3-O4 2°; O2-C3-C5-C6 -80°; S9-C10-C11-O12 104°; C10-C11-N13-C14 -1°; C15-C16-C17-C18 -60°; C3 on C5 equatorial; C11 on C10 equatorial, 0.000
2: C1-O2-C3-O4 0°; O2-C3-C5-C6 -22°; S9-C10-C11-O12 106°; C10-C11-N13-C14 179°; C15-C16-C17-C18 -178°; C3 on C5 axial; C11 on C10 axial, 0.037
3: C1-O2-C3-O4 -4°; O2-C3-C5-C6 102°; S9-C10-C11-O12 103°; C10-C11-N13-C14 0°; C15-C16-C17-C18 -60°; C3 on C5 equatorial; C11 on C10 equatorial, 0.037
4: C1-O2-C3-O4 2°; O2-C3-C5-C6 173°; S9-C10-C11-O12 28°; C10-C11-N13-C14 -177°; C15-C16-C17-C18 178°; C3 on C5 axial; C11 on C10 axial, 0.052
5: C1-O2-C3-O4 -1°; O2-C3-C5-C6 -14°; S9-C10-C11-O12 30°; C10-C11-N13-C14 2°; C15-C16-C17-C18 -180°; C3 on C5 axial; C11 on C10 axial, 0.076

## CC(=O)[C@@H]1CC[C@@H]2CC[C@@H]21

1: C1-C2-C4-C5 179°, 0.000
2: C1-C2-C4-C5 -45°, 0.051
3: C1-C2-C4-C5 -173°, 0.088